Calculated electron affinities of radicals (isolated molecules, 298.15 K, machine-learned potential, ±0.5 kcal/mol)

radical,anion,electron affinity (kcal/mol)
CC(C)C(C[O])CF,CC(C)C(C[O-])CF,49.9
O=[N+]([O-])C[N]c1ccccc1,O=[N+]([O-])C[N-]c1ccccc1,57.3